Computed enthalpies of isomers (gas phase, 298.15 K, ±0.3 kcal/mol):

**C11H11BrN2O2**

isomer,ΔH relative to the lowest isomer listed (kcal/mol)
C=C[C@H](N/C=C\Br)c1ccc([N+](=O)[O-])cc1,0.0
C=C[C@H](N/C=C/Br)c1ccc([N+](=O)[O-])cc1,2.2

**C8H11ClO3**

isomer,ΔH relative to the lowest isomer listed (kcal/mol)
CC(=O)O[C@H]1CCC(=O)[C@H](Cl)C1,0.0
CC(=O)O[C@H]1CCC(=O)[C@@H](Cl)C1,0.7

**C5H6N2O6**

isomer,ΔH relative to the lowest isomer listed (kcal/mol)
COC(=O)/C=N/OC(=O)C[N+](=O)[O-],0.0
COC(=O)/C=N\OC(=O)C[N+](=O)[O-],2.3

**C10H20F3N3O2SSi**

isomer,ΔH relative to the lowest isomer listed (kcal/mol)
CC(=O)N[C@H](CO)C[Si](C)(C)S[C@@]1(N)C[N@]1C(F)(F)F,0.0
CC(=O)N[C@H](CO)C[Si](C)(C)S[C@@]1(N)C[N@@]1C(F)(F)F,0.3
CC(=O)N[C@H](CO)C[Si](C)(C)S[C@]1(N)C[N@]1C(F)(F)F,2.1
CC(=O)N[C@H](CO)C[Si](C)(C)S[C@]1(N)C[N@@]1C(F)(F)F,2.1

**C11H22N4O3S**

isomer,ΔH relative to the lowest isomer listed (kcal/mol)
CN[C@H]1CN[C@H](NCNC(=O)CC(=O)O)[C@H](SC)C1,0.0
CN[C@H]1CN[C@@H](NCNC(=O)CC(=O)O)[C@@H](SC)C1,0.0
CN[C@H]1CN[C@H](NCNC(=O)CC(=O)O)[C@@H](SC)C1,1.3
CN[C@H]1CN[C@@H](NCNC(=O)CC(=O)O)[C@H](SC)C1,2.7

**C14H28N2O**

isomer,ΔH relative to the lowest isomer listed (kcal/mol)
C[C@H]1C[C@H]2CC[C@H](CO)NC[C@H]2CC[C@H]1CN,0.0
C[C@H]1C[C@H]2CC[C@H](CO)NC[C@H]2CC[C@@H]1CN,0.0
C[C@H]1C[C@H]2CC[C@@H](CO)NC[C@@H]2CC[C@H]1CN,1.1
C[C@H]1C[C@H]2CC[C@@H](CO)NC[C@H]2CC[C@H]1CN,1.5

**C11H19NO2**

isomer,ΔH relative to the lowest isomer listed (kcal/mol)
C=C[C@@H](C[C@@H](C=C)N(C)C)OC(C)=O,0.0
C=C[C@H](C[C@@H](C=C)N(C)C)OC(C)=O,0.8

**C15H22F2N2O2**

isomer,ΔH relative to the lowest isomer listed (kcal/mol)
C[C@H]([C@@H]1CCNC1)[C@@](CO)(CC(=O)c1cc[nH]c1)C(F)F,0.0
C[C@H]([C@H]1CCNC1)[C@@](CO)(CC(=O)c1cc[nH]c1)C(F)F,0.3
C[C@H]([C@H]1CCNC1)[C@](CO)(CC(=O)c1cc[nH]c1)C(F)F,0.8
C[C@H]([C@@H]1CCNC1)[C@](CO)(CC(=O)c1cc[nH]c1)C(F)F,2.0